Calculated conformers (gas phase, atoms numbered as in the SMILES, hydrogens last, ±0.004 eV)

C#CN1CN[C@@H]2S[C@@H](O)[C@H](C(C)C)[C@@H]21:

conformer  shape                                   energy above the lowest (eV)
1          S7-C8-O9-H21 -67°; C8-C10-C11-C12 172°  0.000
2          S7-C8-O9-H21 -74°; C8-C10-C11-C12 -55°  0.018
3          S7-C8-O9-H21 -50°; C8-C10-C11-C12 -49°  0.051
4          S7-C8-O9-H21 -46°; C8-C10-C11-C12 -56°  0.057

C#CN1CN[C@@H]2S[C@H](O)[C@@H](C(C)C)[C@H]21:

conformer  shape                                   energy above the lowest (eV)
1          S7-C8-O9-H21 48°; C8-C10-C11-C12 168°   0.000
2          S7-C8-O9-H21 48°; C8-C10-C11-C12 -167°  0.068
3          S7-C8-O9-H21 49°; C8-C10-C11-C12 -70°   0.083
4          S7-C8-O9-H21 162°; C8-C10-C11-C12 167°  0.086
5          S7-C8-O9-H21 157°; C8-C10-C11-C12 66°   0.152

Nc1occc1NC/C=C\c1cccc2c1CNCN2:

conformer  shape                                                                                           energy above the lowest (eV)
1          H21-N1-C2-O3 -56°; C5-C6-N7-C8 -55°; C6-N7-C8-C9 -145°; N7-C8-C9-C10 122°; C9-C10-C11-C12 112°  0.000
2          H21-N1-C2-O3 58°; C5-C6-N7-C8 -159°; C6-N7-C8-C9 56°; N7-C8-C9-C10 34°; C9-C10-C11-C12 57°      0.021
3          H21-N1-C2-O3 67°; C5-C6-N7-C8 47°; C6-N7-C8-C9 172°; N7-C8-C9-C10 98°; C9-C10-C11-C12 -41°      0.057
4          H21-N1-C2-O3 64°; C5-C6-N7-C8 50°; C6-N7-C8-C9 62°; N7-C8-C9-C10 115°; C9-C10-C11-C12 -53°      0.074
5          H21-N1-C2-O3 68°; C5-C6-N7-C8 49°; C6-N7-C8-C9 -83°; N7-C8-C9-C10 137°; C9-C10-C11-C12 50°      0.089

CC(C)[C@H]1CC[C@@H](N(C)C)CC1:

conformer  shape                                                                  energy above the lowest (eV)
1          C1-C2-C4-C5 72°; C6-C7-N8-C9 53°; C2 on C4 axial; N8 on C7 equatorial  0.000
2          C1-C2-C4-C5 179°; C6-C7-N8-C9 -58°                                     0.020
3          C1-C2-C4-C5 -70°; C6-C7-N8-C9 48°                                      0.037
4          C1-C2-C4-C5 175°; C6-C7-N8-C9 -64°                                     0.048